Conformers of C#C[C@H]1CCC[C@@H](C2CC2)C1 (calculated, gas phase, atoms numbered as in the SMILES, hydrogens last, ±0.4 kJ/mol)

conformer,shape,energy above the lowest (kJ/mol)
1,C6-C7-C8-C9 -153°; C2 on C3 equatorial; C8 on C7 equatorial,0.00
2,C6-C7-C8-C9 47°; C2 on C3 equatorial; C8 on C7 equatorial,7.09
3,C6-C7-C8-C9 151°; C2 on C3 equatorial; C8 on C7 equatorial,7.13
4,C6-C7-C8-C9 -155°,27.08
5,C6-C7-C8-C9 48°,31.73